Calculated binding of pairs of molecules (isolated molecules, best geometry found, against the relaxed molecules far apart, machine-learned potential, ±0.004 eV)

pair: energy gained on contact (eV), closest contact
hydrogen fluoride (F) with bromomethane (CBr): 0.195, H···Br 2.39 Å
SC1=C[C@@H](Br)C1 with acetonitrile (CC#N): 0.205, H···N 2.73 Å
CC(=O)CCP with toluene (Cc1ccccc1): 0.241, O···H 2.51 Å
acetate (CC(=O)[O-]) with carbon disulfide (S=C=S): 0.506, O···S 2.89 Å